Distorted molecules: computed positions (Å) and forces (eV/Å, ±0.009); atoms in the order of the SMILES, hydrogens last

# SC/N=C\c1ccncc1

Energy above the relaxed shape: 0.439 eV

Positions:
S1 0.867 -0.764 -3.144
C2 1.706 -0.303 -1.555
N3 1.700 -1.338 -0.635
C4 0.838 -1.309 0.388
C5 -0.132 -0.244 0.631
C6 -1.110 0.212 -0.275
C7 -2.022 1.174 0.157
N8 -2.118 1.670 1.426
C9 -1.212 1.212 2.247
C10 -0.281 0.209 1.985
H11 1.630 -1.899 -3.323
H12 2.741 -0.073 -1.771
H13 1.174 0.626 -1.300
H14 0.944 -2.108 1.115
H15 -1.091 -0.142 -1.317
H16 -2.738 1.576 -0.565
H17 -1.322 1.617 3.268
H18 0.394 -0.115 2.783

Forces:
S1 0.972 -0.865 0.337
C2 -0.369 1.460 -1.674
N3 -2.081 -1.554 3.581
C4 2.394 0.207 -2.909
C5 -1.530 0.082 2.201
C6 0.796 0.191 -0.127
C7 -0.591 0.288 0.081
N8 -0.111 -0.104 -2.519
C9 0.162 -0.444 2.274
C10 0.661 0.199 -1.357
H11 -0.605 0.765 0.026
H12 0.117 0.153 -0.234
H13 0.191 -0.175 0.236
H14 -0.098 0.066 -0.042
H15 -0.201 0.241 0.617
H16 0.157 -0.192 0.339
H17 0.380 -0.332 -0.437
H18 -0.245 0.016 -0.393

# C[C@@H]1C[C@H]1/C=C\C1CCC1

Energy above the relaxed shape: 1.678 eV

Positions:
C1 3.266 1.528 0.195
C2 2.482 1.138 -0.852
C3 1.498 2.137 -1.542
C4 1.020 0.989 -0.727
C5 0.253 -0.160 -1.373
C6 -0.752 -0.817 -0.930
C7 -1.338 -0.805 0.455
C8 -1.424 -2.077 1.322
C9 -2.792 -1.549 1.764
C10 -2.841 -0.706 0.568
H11 4.325 2.086 -0.117
H12 2.848 2.345 0.843
H13 3.574 0.673 0.805
H14 2.834 0.467 -1.597
H15 1.391 2.088 -2.604
H16 1.496 3.087 -1.175
H17 0.613 1.246 0.274
H18 0.628 -0.303 -2.384
H19 -1.183 -1.705 -1.586
H20 -0.839 -0.001 1.020
H21 -1.538 -2.893 0.688
H22 -0.623 -2.290 2.100
H23 -2.733 -1.089 2.714
H24 -3.553 -2.403 1.927
H25 -3.350 0.216 0.596
H26 -3.334 -1.161 -0.301

Forces:
C1 5.719 3.382 3.884
C2 -3.584 -0.194 -5.057
C3 0.981 -2.538 -0.405
C4 -2.473 -0.783 1.732
C5 3.720 3.263 -1.543
C6 -3.248 -4.527 0.647
C7 1.388 1.463 -0.567
C8 1.363 1.030 1.504
C9 -1.433 -4.084 1.625
C10 -1.015 0.351 -1.785
H11 -2.456 -1.568 0.390
H12 -0.100 -1.027 -0.423
H13 -0.031 0.269 0.253
H14 0.815 -0.559 -0.223
H15 0.008 -0.223 -0.455
H16 -0.238 2.319 1.191
H17 0.385 -0.018 -0.724
H18 -0.234 -0.366 -0.054
H19 0.811 1.977 1.144
H20 -0.341 -0.247 0.005
H21 -0.132 -1.661 -0.998
H22 -0.966 0.365 -1.042
H23 0.096 1.044 0.727
H24 0.798 1.415 -0.486
H25 -0.146 1.499 0.435
H26 0.312 -0.582 0.223

# CC(=O)CCC(=O)C(=O)CCCO

Energy above the relaxed shape: 1.236 eV

Positions:
C1 -0.178 -3.151 1.819
C2 0.250 -2.041 0.901
O3 0.011 -0.875 1.143
C4 0.972 -2.434 -0.369
C5 1.428 -1.207 -1.138
C6 0.110 -0.419 -1.559
O7 -0.785 -0.834 -1.962
C8 0.344 1.155 -1.302
O9 1.442 1.647 -1.132
C10 -0.926 1.948 -1.291
C11 -1.479 2.046 0.141
C12 -0.454 2.571 1.137
O13 0.182 3.760 0.692
H14 0.673 -3.781 2.076
H15 -0.626 -2.741 2.717
H16 -0.901 -3.781 1.302
H17 1.811 -3.084 -0.117
H18 0.282 -3.032 -0.969
H19 2.131 -0.611 -0.562
H20 1.920 -1.507 -2.065
H21 -0.697 2.947 -1.658
H22 -1.662 1.476 -1.938
H23 -2.342 2.712 0.112
H24 -1.822 1.067 0.478
H25 0.286 1.798 1.352
H26 -0.951 2.817 2.073
H27 0.861 3.496 0.065

Forces:
C1 0.004 0.016 -0.018
C2 0.021 -0.016 0.008
O3 -0.050 -0.017 -0.011
C4 0.175 0.043 0.013
C5 -1.060 -0.346 -0.454
C6 16.660 7.379 7.244
O7 -14.413 -6.714 -6.434
C8 -0.666 -0.120 -0.392
O9 -0.302 -0.542 -0.032
C10 0.070 0.249 0.123
C11 -0.034 0.028 -0.042
C12 0.051 0.000 -0.003
O13 -0.003 -0.014 -0.006
H14 0.012 -0.005 0.007
H15 -0.013 0.008 0.025
H16 -0.005 -0.017 0.001
H17 -0.022 -0.080 0.035
H18 -0.009 -0.055 -0.003
H19 -0.305 0.200 -0.072
H20 0.013 -0.025 -0.008
H21 -0.065 0.037 -0.015
H22 -0.011 0.001 -0.022
H23 -0.009 0.001 0.019
H24 -0.011 -0.017 0.022
H25 -0.008 0.008 -0.008
H26 -0.014 0.003 0.014
H27 -0.008 -0.007 0.007